# Calculated enthalpies of homolysis (gas phase, 298.15 K, machine-learned potential, ±2 kJ/mol)

## O=C(C=CCF)CC1CC1

bond,radicals formed,enthalpy of homolysis (kJ/mol)
C-C,O=[C]CC1CC1 + [CH]=CCF,404.8
C-C,[CH]=CC(=O)CC1CC1 + [CH2]F,428.0
C-F,[CH2]C=CC(=O)CC1CC1 + [F],395.3
C-C,O=[C]C=CCF + [CH2]C1CC1,338.4
C-C,[CH2]C(=O)C=CCF + [CH]1CC1,385.2
C-H,O=C([C]=CCF)CC1CC1 + [H],466.1
C-H,O=C(C=[C]CF)CC1CC1 + [H],460.7
C-H,O=C(C=C[CH]F)CC1CC1 + [H],340.5
C-H,O=C([CH]C1CC1)C=CCF + [H],363.6
C-H,O=C(C=CCF)C[C]1CC1 + [H],446.1
C-H,O=C(C=CCF)CC1[CH]C1 + [H],456.9

## O=C(C=CCF)Cc1ccccc1

bond,radicals formed,enthalpy of homolysis (kJ/mol)
C-C,O=[C]Cc1ccccc1 + [CH]=CCF,407.5
C-C,[CH]=CC(=O)Cc1ccccc1 + [CH2]F,430.1
C-F,[CH2]C=CC(=O)Cc1ccccc1 + [F],394.0
C-C,O=[C]C=CCF + [CH2]c1ccccc1,299.8
C-C,[CH2]C(=O)C=CCF + [c]1ccccc1,402.8
C-H,O=C([C]=CCF)Cc1ccccc1 + [H],460.2
C-H,O=C(C=[C]CF)Cc1ccccc1 + [H],460.6
C-H,O=C(C=C[CH]F)Cc1ccccc1 + [H],338.3
C-H,O=C([CH]c1ccccc1)C=CCF + [H],356.4
C-H,O=C(C=CCF)Cc1[c]cccc1 + [H],471.5
C-H,O=C(C=CCF)Cc1c[c]ccc1 + [H],471.4
C-H,O=C(C=CCF)Cc1cc[c]cc1 + [H],472.6

## O=C(C=CCO)CC1CCC1

bond,radicals formed,enthalpy of homolysis (kJ/mol)
C-C,O=[C]CC1CCC1 + [CH]=CCO,403.1
C-C,[CH]=CC(=O)CC1CCC1 + [CH2]O,408.6
C-O,[CH2]C=CC(=O)CC1CCC1 + [OH],319.2
C-C,O=[C]C=CCO + [CH2]C1CCC1,347.0
C-C,[CH2]C(=O)C=CCO + [CH]1CCC1,355.6
C-H,O=C([C]=CCO)CC1CCC1 + [H],455.6
C-H,O=C(C=[C]CO)CC1CCC1 + [H],443.8
C-H,O=C(C=C[CH]O)CC1CCC1 + [H],318.7
O-H,[O]CC=CC(=O)CC1CCC1 + [H],440.6
C-H,O=C([CH]C1CCC1)C=CCO + [H],378.3
C-H,O=C(C=CCO)C[C]1CCC1 + [H],414.8
C-H,O=C(C=CCO)CC1[CH]CC1 + [H],420.7
C-H,O=C(C=CCO)CC1C[CH]C1 + [H],418.3

## O=C(C=CCO)CCl

bond,radicals formed,enthalpy of homolysis (kJ/mol)
C-C,O=[C]CCl + [CH]=CCO,404.4
C-C,[CH]=CC(=O)CCl + [CH2]O,413.6
C-O,[CH2]C=CC(=O)CCl + [OH],317.9
C-C,O=[C]C=CCO + [CH2]Cl,332.5
C-Cl,[CH2]C(=O)C=CCO + [Cl],317.9
C-H,O=C([C]=CCO)CCl + [H],460.3
C-H,O=C(C=[C]CO)CCl + [H],449.0
C-H,O=C(C=C[CH]O)CCl + [H],281.3
O-H,[O]CC=CC(=O)CCl + [H],442.7
C-H,O=C([CH]Cl)C=CCO + [H],374.2